**Reaction enthalpies from bond strengths, computed (gas phase, 298.15 K, bond dissociation enthalpies in kcal/mol, from a machine-learned potential, ±0.6 kcal/mol)**

CCCOC(=O)NCNC(C)=O + C -> COC(=O)NCNC(C)=O + CCC; broken O-C in CCCOC(=O)NCNC(C)=O 90.6, C-H in C 104.7; formed O-C in COC(=O)NCNC(C)=O 88.3, C-H in CCC 101.4; ΔH 195.3 - 189.7 = 5.6 kcal/mol